A distorted molecule: computed forces (eV/Å, ±0.009) and positions (Å); atoms in the order of the SMILES, hydrogens last

C[Si](C)(C)C[C@@](O)(Cl)C#N

Energy above the relaxed shape: 2.093 eV

22
forces, positions
C -0.406 3.660 -0.127 -0.592 -0.736 1.866
Si -1.803 -0.738 0.263 0.430 0.333 0.631
C 1.075 1.161 1.270 1.998 -0.549 0.170
C 4.762 -1.171 -1.511 0.683 2.028 1.361
C -2.106 -4.810 1.721 -0.632 0.716 -0.926
C 2.023 -0.576 2.231 -1.299 -0.496 -1.753
O 5.454 12.699 7.439 -2.271 -1.163 -0.976
Cl -0.873 0.867 -1.732 -2.015 0.076 -3.191
C -2.332 2.339 1.123 -0.238 -1.497 -2.197
N 1.690 -1.629 -0.752 0.524 -2.228 -2.617
H -0.127 -2.198 -0.656 -0.892 -1.663 1.533
H -0.091 -0.355 0.304 -0.050 -0.732 2.803
H 1.229 -0.427 0.063 -1.580 -0.185 2.008
H -0.608 0.005 -1.123 2.631 -0.594 1.114
H -0.089 -0.171 0.197 2.573 -0.009 -0.594
H -0.181 -0.753 -0.270 1.831 -1.547 -0.161
H -0.222 -0.013 -0.190 1.356 1.956 2.233
H -0.583 -0.781 0.672 1.256 2.684 0.630
H -3.482 1.790 1.050 -0.113 2.560 1.636
H 2.649 2.140 -3.108 -0.005 1.200 -1.518
H -1.247 1.103 0.615 -1.451 1.334 -0.728
H -4.735 -12.145 -7.479 -2.518 -1.811 -1.375